## Computed conformers (isolated molecules, atoms numbered as in the SMILES, hydrogens last, ±0.004 eV)

### CS[C@]1(C(=O)C(N)=O)CC[C@H](P(C)C)C[C@@](S)(Sc2nn[nH]n2)C1

conformer	shape	energy above the lowest (eV)
1	C1-S2-C3-C4 99°; S2-C3-C4-O5 98°; C3-C4-C6-N7 175°; C4-C6-N7-H28 180°; C10-C11-P12-C13 76°	0.000
2	C1-S2-C3-C4 -71°; S2-C3-C4-O5 100°; C3-C4-C6-N7 153°; C4-C6-N7-H28 10°; C10-C11-P12-C13 62°	0.008
3	C1-S2-C3-C4 -98°; S2-C3-C4-O5 -108°; C3-C4-C6-N7 -168°; C4-C6-N7-H28 175°; C10-C11-P12-C13 59°	0.068
4	C1-S2-C3-C4 67°; S2-C3-C4-O5 -101°; C3-C4-C6-N7 -170°; C4-C6-N7-H28 -5°; C10-C11-P12-C13 63°	0.076
5	C1-S2-C3-C4 103°; S2-C3-C4-O5 109°; C3-C4-C6-N7 166°; C4-C6-N7-H28 3°; C10-C11-P12-C13 175°	0.077

### NC[C@]1(C(F)(F)C(=O)OCC(=O)O)CC[C@H](Cl)[C@@H]1OC(F)(F)F

conformer	shape	energy above the lowest (eV)
1	H24-N1-C2-C3 75°; N1-C2-C3-C4 68°; C2-C3-C4-F5 68°; C3-C4-C7-O8 -75°; C4-C7-O9-C10 -174°	0.000
2	H24-N1-C2-C3 59°; N1-C2-C3-C4 -178°; C2-C3-C4-F5 -47°; C3-C4-C7-O8 -63°; C4-C7-O9-C10 180°; hydrogen bond N1-H···O19 2.27 Å	0.048
3	H24-N1-C2-C3 166°; N1-C2-C3-C4 62°; C2-C3-C4-F5 -73°; C3-C4-C7-O8 -88°; C4-C7-O9-C10 -177°	0.049
4	H24-N1-C2-C3 58°; N1-C2-C3-C4 178°; C2-C3-C4-F5 -58°; C3-C4-C7-O8 86°; C4-C7-O9-C10 179°	0.051
5	H24-N1-C2-C3 58°; N1-C2-C3-C4 169°; C2-C3-C4-F5 174°; C3-C4-C7-O8 -81°; C4-C7-O9-C10 180°; hydrogen bond N1-H···O19 2.24 Å	0.150

### NC[C@]1(C(F)(F)C(=O)OCC(=O)O)CC[C@@H](Cl)[C@@H]1OC(F)(F)F

conformer	shape	energy above the lowest (eV)
1	H24-N1-C2-C3 -45°; N1-C2-C3-C4 -51°; C2-C3-C4-F5 -171°; C3-C4-C7-O8 -45°; C4-C7-O9-C10 -177°	0.000
2	H24-N1-C2-C3 -71°; N1-C2-C3-C4 -30°; C2-C3-C4-F5 81°; C3-C4-C7-O8 -35°; C4-C7-O9-C10 180°	0.028
3	H24-N1-C2-C3 -68°; N1-C2-C3-C4 63°; C2-C3-C4-F5 -67°; C3-C4-C7-O8 -93°; C4-C7-O9-C10 -178°	0.032
4	H24-N1-C2-C3 -72°; N1-C2-C3-C4 79°; C2-C3-C4-F5 -59°; C3-C4-C7-O8 -88°; C4-C7-O9-C10 -174°	0.047
5	H24-N1-C2-C3 -62°; N1-C2-C3-C4 -179°; C2-C3-C4-F5 -50°; C3-C4-C7-O8 -55°; C4-C7-O9-C10 177°; hydrogen bond N1-H···O19 2.24 Å	0.124